## Computed conformers (isolated molecules, atoms numbered as in the SMILES, hydrogens last, from a machine-learned potential, ±0.1 kcal/mol)

### C=Cc1cccc(NC(=O)CS(C)(=O)=O)c1

conformer	shape	relative energy (kcal/mol)
1	C1-C2-C3-C4 175°; C6-C7-N8-C9 -171°; C7-N8-C9-O10 -3°; N8-C9-C11-S12 -52°; C9-C11-S12-C13 -55°; hydrogen bond N8-H···O15 2.04 Å	0.00
2	C1-C2-C3-C4 -175°; C6-C7-N8-C9 10°; C7-N8-C9-O10 -2°; N8-C9-C11-S12 -54°; C9-C11-S12-C13 -54°; hydrogen bond N8-H···O15 2.05 Å	0.25
3	C1-C2-C3-C4 3°; C6-C7-N8-C9 172°; C7-N8-C9-O10 3°; N8-C9-C11-S12 52°; C9-C11-S12-C13 54°; hydrogen bond N8-H···O15 2.04 Å	0.27
4	C1-C2-C3-C4 4°; C6-C7-N8-C9 -8°; C7-N8-C9-O10 2°; N8-C9-C11-S12 53°; C9-C11-S12-C13 54°; hydrogen bond N8-H···O14 2.05 Å	0.28

### N/C=C/C(=O)OCc1ccc(C(F)(F)F)cc1

conformer	shape	relative energy (kcal/mol)
1	H18-N1-C2-C3 -14°; C2-C3-C4-O5 0°; C3-C4-O6-C7 178°; C4-O6-C7-C8 -86°; O6-C7-C8-C9 -85°	0.00
2	H18-N1-C2-C3 -14°; C2-C3-C4-O5 0°; C3-C4-O6-C7 -178°; C4-O6-C7-C8 86°; O6-C7-C8-C9 85°	0.03
3	H18-N1-C2-C3 -14°; C2-C3-C4-O5 0°; C3-C4-O6-C7 -178°; C4-O6-C7-C8 85°; O6-C7-C8-C9 83°	0.05
4	H18-N1-C2-C3 -14°; C2-C3-C4-O5 1°; C3-C4-O6-C7 178°; C4-O6-C7-C8 -82°; O6-C7-C8-C9 -75°	0.05
5	H18-N1-C2-C3 -163°; C2-C3-C4-O5 1°; C3-C4-O6-C7 178°; C4-O6-C7-C8 -82°; O6-C7-C8-C9 105°	0.05

### C(=C/[C@H]1CCCC[C@@H]2COC[C@H]21)/c1ccsc1

conformer	shape	relative energy (kcal/mol)
1	C1-C2-C3-C4 107°; C2-C1-C13-C14 140°	0.00
2	C1-C2-C3-C4 122°; C2-C1-C13-C14 -146°	0.14
3	C1-C2-C3-C4 108°; C2-C1-C13-C14 -36°	0.14
4	C1-C2-C3-C4 120°; C2-C1-C13-C14 33°	0.30
5	C1-C2-C3-C4 114°; C2-C1-C13-C14 135°	1.73

### CC(=O)C[C@H]1C(=O)NC(=O)[C@@H]1N

conformer	shape	relative energy (kcal/mol)
1	C1-C2-C4-C5 176°; C2-C4-C5-C6 -55°; C9-C11-N12-H21 63°	0.00
2	C1-C2-C4-C5 -173°; C2-C4-C5-C6 174°; C9-C11-N12-H21 55°; hydrogen bond N12-H···O3 2.30 Å	0.11
3	C1-C2-C4-C5 -105°; C2-C4-C5-C6 174°; C9-C11-N12-H21 158°	1.54
4	C1-C2-C4-C5 -147°; C2-C4-C5-C6 77°; C9-C11-N12-H21 -60°	1.83

### C#C[C@]1(Cl)[C@H](S(=O)(=O)c2ccccc2)C[C@@](Cl)([N+](=O)[O-])[C@]1(F)C#N

conformer	shape	relative energy (kcal/mol)
1	C3-C5-S6-O7 168°; C5-S6-C9-C10 -98°; C15-C16-N18-O19 -1°	0.00
2	C3-C5-S6-O7 -84°; C5-S6-C9-C10 94°; C15-C16-N18-O19 -178°	1.20
3	C3-C5-S6-O7 67°; C5-S6-C9-C10 -84°; C15-C16-N18-O19 -174°	1.71

### C#C[C@]1(Cl)[C@H](S(=O)(=O)c2ccccc2)C[C@@](Cl)([N+](=O)[O-])[C@@]1(F)C#N

conformer	shape	relative energy (kcal/mol)
1	C3-C5-S6-O7 169°; C5-S6-C9-C10 79°; C15-C16-N18-O19 -11°	0.00
2	C3-C5-S6-O7 179°; C5-S6-C9-C10 64°; C15-C16-N18-O19 174°	0.09
3	C3-C5-S6-O7 -69°; C5-S6-C9-C10 -80°; C15-C16-N18-O19 -6°	0.18
4	C3-C5-S6-O7 177°; C5-S6-C9-C10 -87°; C15-C16-N18-O19 173°	1.17